## Calculated deprotonation enthalpies (isolated molecules, 298.15 K, machine-learned potential, ±0.5 kcal/mol)

### CC(C)(C=O)CC=O

ion formed,atom,deprotonation enthalpy (kcal/mol)
CC(C)(C=O)[CH-]C=O,C,356.8

### CC(C)(C=O)CO

ion formed,atom,deprotonation enthalpy (kcal/mol)
CC(C)(C=O)C[O-],O,366.8

### CC(C)(C=O)CS(C)(=O)=O

ion formed,atom,deprotonation enthalpy (kcal/mol)
CC(C)(C=O)[CH-]S(C)(=O)=O,C,358.7
[CH2-]S(=O)(=O)CC(C)(C)C=O,C,361.2